Distorted molecules: calculated positions (Å) and forces (eV/Å, ±0.009); atoms in the order of the SMILES, hydrogens last

**C=C/C=C/[C@@H]1C[C@H]1c1ccc(F)cc1**

Energy above the relaxed shape: 2.036 eV

27
positions, forces
C 3.210 -3.876 -1.923 7.094 -1.965 -2.131
C 2.031 -3.586 -1.634 -1.841 7.568 1.014
C 1.710 -2.107 -1.461 -2.843 -0.071 -0.089
C 0.416 -1.687 -1.156 4.420 1.478 -0.206
C 0.061 -0.244 -0.947 -0.971 -0.639 -0.347
C 1.057 0.875 -0.733 -2.338 0.437 -1.663
C 0.211 0.447 0.407 0.365 -0.020 -2.004
C -0.796 1.266 0.956 -3.977 3.269 2.314
C -1.128 1.240 2.409 2.592 -1.948 -4.505
C -2.141 1.900 2.950 -2.069 3.278 -0.974
C -2.854 2.849 2.193 0.715 -1.085 -3.462
F -3.832 3.567 2.747 0.036 0.057 0.080
C -2.633 2.940 0.729 1.545 -1.606 3.960
C -1.596 2.197 0.150 0.666 -1.698 3.218
H 4.052 -3.140 -2.146 -1.449 -0.962 0.495
H 3.473 -4.925 -2.042 0.254 0.172 -0.022
H 1.312 -4.231 -1.463 -3.397 -3.080 0.778
H 2.425 -1.303 -1.710 -0.029 -0.930 0.189
H -0.270 -2.420 -0.936 -1.794 -1.390 0.373
H -0.907 -0.018 -1.433 0.732 0.298 0.243
H 0.768 1.783 -1.260 0.276 -0.057 0.353
H 2.057 0.628 -0.790 1.875 -0.384 0.212
H 0.731 -0.108 1.072 1.458 -1.778 2.164
H -0.566 0.563 3.008 0.428 -0.391 0.374
H -2.318 1.898 3.967 -0.409 -0.292 1.972
H -3.154 3.597 0.141 -1.396 1.526 -1.057
H -1.378 2.271 -0.872 0.057 0.208 -1.281

**C[Si](C)(C)/C=N/C(=O)CCC(=O)O**

Energy above the relaxed shape: 6.714 eV

28
positions, forces
C 0.733 2.528 2.568 4.392 -3.401 -4.708
Si -0.412 2.002 1.093 -1.208 3.553 3.516
C -0.542 3.346 -0.221 3.367 0.796 1.961
C -1.989 1.677 2.001 -3.829 0.992 -1.700
C 0.209 0.472 0.503 2.772 -1.125 -0.869
N -0.433 -0.581 0.626 -2.607 -4.554 -0.042
C 0.028 -1.928 0.262 4.090 0.281 0.062
O 1.132 -2.413 0.754 -5.474 1.554 -2.173
C -0.890 -2.453 -1.057 10.225 -6.753 3.759
C 0.061 -3.390 -2.013 2.795 1.151 5.416
C 1.207 -2.540 -2.453 3.594 1.162 -4.068
O 1.523 -1.380 -2.457 -2.780 2.427 2.737
O 2.129 -3.166 -3.246 1.855 -1.793 -2.490
H 0.878 1.862 3.385 -0.207 -1.238 0.319
H 1.935 2.604 2.085 -3.186 -0.092 1.311
H 0.599 3.392 3.020 -1.027 4.540 1.561
H -0.820 4.423 0.213 0.879 -2.490 -1.123
H 0.685 3.211 -0.522 -3.447 1.060 0.034
H -1.233 2.986 -0.942 -0.233 0.084 -1.108
H -2.507 2.663 2.425 1.247 -1.952 -0.909
H -1.951 0.957 2.807 0.178 -0.172 0.081
H -2.801 1.247 1.188 1.768 0.928 2.023
H 1.236 0.327 0.237 1.060 0.355 -0.743
H -1.039 -1.657 -1.453 -2.854 9.284 -4.988
H -1.547 -3.087 -0.790 -5.447 -3.472 2.139
H -0.353 -3.904 -2.822 -0.897 -0.649 -1.056
H 0.683 -4.168 -1.267 -1.992 1.650 -1.901
H 2.781 -2.492 -3.814 -3.031 -2.124 2.961

**COC(=O)[C@@H](N)CC(C)(C)C**

Energy above the relaxed shape: 2.365 eV

28
positions, forces
C 0.923 -1.271 -3.307 -4.600 8.023 2.300
O 1.290 -0.554 -1.973 1.592 -2.733 -1.022
C 0.605 0.479 -1.573 -4.451 -0.637 -6.090
O -0.337 0.879 -2.315 1.826 -0.049 2.183
C 1.004 1.042 -0.354 1.617 0.622 5.215
N 1.583 2.370 -0.489 2.593 -2.095 0.787
C -0.127 1.152 0.713 -1.280 -4.777 -4.600
C -0.625 -0.272 1.294 -3.264 3.810 -0.539
C 0.402 -0.928 2.113 3.118 -0.370 -3.454
C -1.756 0.177 2.305 -1.802 -0.858 -1.418
C -1.313 -1.116 0.188 3.110 -2.226 0.802
H -0.143 -1.492 -3.222 0.325 -0.271 -0.088
H 1.028 -0.446 -4.035 0.019 -0.827 0.082
H 1.517 -2.008 -3.421 4.144 -4.931 -0.410
H 1.788 0.414 0.127 -0.345 0.267 -0.635
H 0.924 2.921 -0.893 -2.275 2.256 -1.573
H 2.351 2.263 -1.149 -0.051 0.498 0.113
H -0.903 1.651 0.149 -0.686 0.195 0.498
H 0.220 1.646 1.480 1.799 3.006 3.775
H 0.061 -1.807 2.529 -0.779 -1.905 1.077
H 0.903 -0.331 2.832 0.003 0.841 0.792
H 1.245 -1.222 1.372 -1.014 0.080 1.236
H -2.297 -0.672 2.774 0.918 0.108 0.095
H -1.377 0.846 3.036 0.406 0.461 0.851
H -2.652 0.678 1.842 1.160 -0.063 -0.145
H -0.463 -1.620 -0.426 -1.429 0.944 0.573
H -2.015 -0.628 -0.469 -0.145 0.240 0.183
H -1.707 -1.986 0.750 -0.510 0.392 -0.587

**C=C[C@@H](CC(=O)O)OC(=O)CCC(=O)O**

Energy above the relaxed shape: 6.688 eV

27
positions, forces
C -0.245 -1.771 2.106 9.635 -11.617 3.223
C -1.163 -1.071 1.883 -14.540 10.411 0.535
C -1.607 -0.150 0.694 3.313 -0.626 4.604
C -1.305 1.488 1.265 -14.755 -5.371 -1.120
C -0.082 1.824 1.190 12.690 -0.447 0.711
O 0.912 1.344 1.898 -3.595 2.433 -2.487
O 0.030 2.469 0.060 6.686 1.807 -1.445
O -0.530 -0.400 -0.258 -1.360 -0.611 5.403
C -1.000 -0.119 -1.346 -0.007 1.745 -10.366
O -2.091 0.341 -1.716 1.591 -0.966 1.514
C 0.165 -0.336 -2.446 -0.800 1.525 0.811
C 1.460 -0.940 -1.891 -1.922 -1.796 1.896
C 2.160 -0.060 -0.916 -2.444 0.158 -1.118
O 2.157 1.090 -1.191 1.183 3.506 -0.240
O 2.411 -0.550 0.232 1.075 -2.517 2.316
H -0.271 -2.525 3.111 0.523 2.467 -2.809
H 0.318 -2.160 1.234 0.510 0.496 0.953
H -2.004 -0.844 2.818 2.273 -0.607 -2.491
H -2.635 -0.407 0.338 1.124 0.823 0.105
H -2.083 1.912 0.528 1.835 0.347 1.019
H -1.808 1.540 2.183 -0.245 -0.283 1.551
H 1.155 2.558 -0.100 -4.246 -0.490 0.263
H 0.300 0.681 -2.897 0.114 -0.906 0.424
H -0.201 -0.974 -3.226 -0.377 -0.328 -0.328
H 1.177 -1.903 -1.387 0.461 0.685 -0.487
H 2.089 -1.166 -2.672 1.479 -0.515 -1.849
H 2.622 0.033 0.974 -0.202 0.675 -0.593

**O=C(CCO)/N=C\O**

Energy above the relaxed shape: 4.137 eV

15
positions, forces
O 0.354 -0.714 1.984 -0.277 -0.752 -0.069
C 0.086 -0.258 0.869 0.737 5.100 -1.524
C 0.450 1.261 0.412 2.502 -0.678 1.313
C 0.933 1.619 -1.042 -2.645 -10.791 1.366
O -0.199 1.356 -1.924 -1.468 -2.031 -0.619
N -0.659 -0.632 -0.145 -3.842 -7.877 0.399
C -1.174 -2.077 0.154 3.000 8.541 -3.466
O -0.849 -2.680 1.135 -0.245 -3.712 3.658
H 1.234 1.439 1.137 0.415 0.848 0.136
H -0.390 1.839 0.669 -1.190 0.706 0.386
H 1.370 2.492 -1.223 1.434 3.631 -0.663
H 1.699 0.616 -1.180 -1.164 3.079 -0.194
H -0.747 0.338 -1.831 3.316 4.506 0.728
H -1.567 -2.541 -0.659 -1.650 -1.550 -2.035
H -0.450 -2.065 1.800 1.078 0.980 0.585

**C=NC(=O)CN(C)C**

Energy above the relaxed shape: 1.634 eV

18
positions, forces
C -1.110 2.072 1.364 -2.198 -5.958 1.761
N -1.616 0.676 1.693 3.039 10.578 2.124
C -1.663 -0.045 0.620 -0.411 -3.559 -2.519
O -2.677 -0.170 -0.024 -0.461 -0.032 -1.021
C -0.447 -0.937 0.453 0.328 -0.031 -0.480
N 0.613 -0.187 -0.201 0.012 -0.066 -0.021
C 0.302 0.023 -1.608 0.027 0.029 0.008
C 1.884 -0.876 -0.067 0.047 0.016 0.012
H -0.835 2.381 0.358 -0.179 -0.515 0.069
H -1.017 2.796 2.165 -0.156 -0.446 0.133
H -0.752 -1.826 -0.115 0.017 -0.005 -0.029
H -0.101 -1.242 1.441 -0.037 0.017 -0.028
H 1.080 0.637 -2.060 -0.007 -0.010 0.003
H -0.652 0.536 -1.713 -0.010 -0.007 0.001
H 0.238 -0.925 -2.160 -0.001 -0.010 -0.006
H 2.130 -0.992 0.987 -0.005 0.001 -0.016
H 2.666 -0.285 -0.541 0.002 -0.008 0.003
H 1.872 -1.871 -0.537 -0.008 0.009 0.004

**C=CCC/N=C\c1ccc(C)cc1**

Energy above the relaxed shape: 0.457 eV

28
positions, forces
C 2.765 -3.452 0.314 0.004 0.014 -0.017
C 2.940 -2.245 -0.222 -0.004 -0.018 0.006
C 2.491 -1.859 -1.595 0.008 -0.006 -0.015
C 1.467 -0.728 -1.565 0.029 0.009 0.001
N 2.089 0.470 -1.022 -0.014 -0.010 0.006
C 1.424 1.295 -0.314 -0.015 -0.017 -0.024
C -0.006 1.296 0.070 -0.200 -0.240 -0.606
C -1.040 0.910 -0.784 0.946 0.021 -0.138
C -2.363 0.965 -0.360 0.790 -1.661 -4.838
C -2.666 1.363 0.820 -2.142 2.746 8.012
C -4.125 1.477 1.368 0.781 -0.299 -1.044
C -1.658 1.793 1.771 0.213 -0.590 -1.689
C -0.338 1.758 1.347 -0.461 0.199 0.645
H 3.099 -3.678 1.316 0.000 -0.003 0.010
H 2.286 -4.248 -0.242 0.001 0.002 0.003
H 3.422 -1.466 0.359 -0.004 0.001 0.001
H 2.056 -2.725 -2.098 0.008 0.011 0.007
H 3.348 -1.521 -2.183 -0.005 -0.004 0.001
H 0.588 -1.042 -0.995 -0.015 0.008 0.002
H 1.147 -0.512 -2.588 -0.006 0.001 0.005
H 1.996 2.126 0.099 -0.001 0.000 -0.002
H -0.819 0.588 -1.791 0.031 0.007 0.010
H -3.151 0.667 -1.040 0.042 -0.040 -0.112
H -4.748 0.776 0.815 -0.188 0.009 0.048
H -4.525 2.479 1.203 0.099 -0.015 -0.038
H -4.218 1.256 2.430 0.290 -0.054 -0.080
H -1.891 2.137 2.771 -0.243 -0.072 -0.159
H 0.451 2.083 2.013 0.052 0.004 0.006